# Geometry (calculated, isolated molecules, Å, at the energy minimum)

26
C9H16O
H -1.8210 -1.3623 -1.6626
H 0.6067 3.5465 -0.8003
C 0.7044 -3.0103 0.5906
H 1.3382 -3.6860 0.0229
H -1.5717 -1.9056 0.7128
H 0.2443 -0.7796 2.0534
H 1.3026 -2.5502 1.3811
C -0.6620 0.4835 -1.6882
H 0.2021 0.0104 -2.1579
H 2.1616 2.1454 1.2689
H -1.2505 0.9631 -2.4724
H -1.1307 0.2696 1.7315
O 0.1951 -2.0618 -0.3165
C -0.2135 1.4353 -0.6067
H 0.4749 2.6384 1.5561
H -1.1011 1.8806 -0.1397
C 0.8881 2.5162 -0.5945
C 0.5687 0.7227 0.4920
H -0.1051 -3.5840 1.0538
C -0.8390 -1.2488 0.2254
H 1.3730 0.1638 0.0041
C -0.2891 -0.2485 1.2635
C -1.5195 -0.5749 -0.9714
C 1.1447 2.0986 0.8857
H -2.4321 -0.0947 -0.6070
H 1.7312 2.2326 -1.2247

Structure: CO[C@@H]1CC[C@@H]2CC[C@H]2C1

26
C9H16O
H -0.1455 -1.5713 -0.6446
C -2.9864 1.8772 -0.2350
H 3.3905 -1.7008 -0.3049
H -0.7779 0.5979 2.5466
C -0.1628 0.5663 1.6475
C 0.7936 -0.6388 1.6735
C 0.4958 -0.6988 -0.8207
O -1.8410 1.8198 0.5822
H 2.2357 -0.3414 -2.1024
C -1.1028 0.6176 0.4386
H 0.4273 1.4866 1.6360
C -0.3733 0.5315 -0.9131
H -3.6412 1.0182 -0.0550
H -3.5172 2.7887 0.0254
H 1.4483 -1.8859 -2.5096
H 0.2364 1.4291 -1.0439
C 1.4879 -0.6325 0.3344
H -1.0909 0.4840 -1.7339
H 1.9358 -2.7183 -0.1697
C 2.3070 -1.7183 -0.3963
H 0.2349 -1.5696 1.8028
H 1.4776 -0.5456 2.5184
H -1.8006 -0.2318 0.4988
H 2.0420 0.3080 0.2321
H -2.7353 1.9092 -1.2978
C 1.6621 -1.1810 -1.7094

Structure: CO[C@@H]1CC[C@H]2CC[C@@H]2C1